**Electron affinities of radicals, calculated (gas phase, 298.15 K, ±2 kJ/mol)**

radical,anion,electron affinity (kJ/mol)
CN(C)CC(C)(C)C([O])=O,CN(C)CC(C)(C)C(=O)[O-],317.2
CN(C)CC(C)(C)C([NH])=O,CN(C)CC(C)(C)C([NH-])=O,284.5